Isomers (calculated, isolated molecules, 298.15 K, machine-learned potential, ±1.4 kJ/mol):

C12H20O2

| isomer | ΔH relative to the lowest isomer listed (kJ/mol) |
| --- | --- |
| C=C[C@@H](OC/C=C/C(C)=O)C(C)(C)C | 0.0 |
| C=C[C@@H](OC/C=C\C(C)=O)C(C)(C)C | 5.0 |

C9H16

| isomer | ΔH relative to the lowest isomer listed (kJ/mol) |
| --- | --- |
| C1CCC(C2CC2)CC1 (cyclopropylcyclohexane) | 0.0 |
| CC/C=C/[C@@H]1C[C@@H]1CC | 71.2 |